Tautomeric equilibria, computed (isolated molecules, 298.15 K, from a machine-learned potential, ±0.4 kcal/mol)

tautomer A        tautomer B        ΔH (A to B) (kcal/mol)  ΔG (A to B) (kcal/mol)  B at equilibrium (%)
CC(=O)N(C)CC(F)F  C=C(O)N(C)CC(F)F  24.4                    25.1                    <1